Geometry and vibrations, computed (isolated molecules, Å, at the energy minimum)

C=C[C@@H](CC)[S@](C)=O, C6H12OS

20
C=C[C@@H](CC)[S@](C)=O
C 0.0398 -0.5706 0.9702
H -1.3971 0.8322 -1.8184
C 0.8185 -1.6282 1.1970
H -1.1568 -1.6585 -2.0826
O -0.3846 2.4388 1.0432
H -1.8982 -1.8923 -0.5030
S 0.4441 1.9305 -0.0784
H -2.1044 0.6001 -0.2307
H -2.8365 -1.1927 -1.8219
H 2.7113 1.1958 -0.1896
H -0.6111 -0.1916 1.7501
H 0.8119 -2.1349 2.1514
C -1.4042 0.1704 -0.9494
C -1.8508 -1.2248 -1.3617
C -0.0098 0.1697 -0.3210
H 1.4752 -2.0193 0.4303
C 2.0961 1.6740 0.5714
H 2.4879 2.6616 0.8009
H 2.0430 1.0652 1.4707
H 0.7257 -0.2255 -1.0288

Frequencies (harmonic, cm-1): 58, 80, 93, 155, 200, 203, 239, 280, 286, 325, 377, 416, 504, 629, 703, 765, 783, 900, 941, 944, 953, 974, 1030, 1034, 1079, 1111, 1126, 1185, 1224, 1269, 1318, 1332, 1342, 1375, 1419, 1454, 1462, 1469, 1499, 1506, 1514, 1686, 3036, 3038, 3040, 3046, 3084, 3115, 3127, 3141, 3150, 3162, 3165, 3235
Zero-point energy: 4.623 eV
Entropy at 298.15 K (vibrations below 60 cm^-1 counted as 60): 416.8 J/(mol K)
Rotational constants (GHz): 2.249, 1.305, 0.989

C=C[C@@H](CN)[S@@](C)=O, C5H11NOS

19
C=C[C@@H](CN)[S@@](C)=O
H -1.3050 0.9145 -2.0217
N 0.8872 0.2798 2.4225
H 2.1064 -0.5166 0.8334
S 0.6868 1.2088 -0.7384
C 1.0983 -0.5803 1.2673
C 0.0734 -0.2566 0.1773
C -1.2823 -1.8878 -1.1358
O 1.0660 2.2433 0.2609
H -1.5536 1.9676 -0.5843
H 1.5339 0.0349 3.1596
H -2.2011 -1.5062 -0.7098
H -0.8713 0.0172 0.6507
H 0.9439 -1.6162 1.5710
C -0.8946 1.7176 -1.4137
C -0.1002 -1.3732 -0.7976
H 1.0730 1.2394 2.1542
H -0.7083 2.5968 -2.0242
H -1.3592 -2.7076 -1.8349
H 0.8068 -1.7753 -1.2363

Frequencies (harmonic, cm-1): 57, 85, 138, 199, 204, 221, 259, 308, 316, 359, 380, 425, 486, 614, 700, 748, 889, 942, 948, 951, 958, 983, 1022, 1059, 1094, 1132, 1137, 1196, 1253, 1253, 1324, 1330, 1349, 1434, 1458, 1463, 1473, 1514, 1660, 1686, 2960, 3047, 3067, 3071, 3143, 3154, 3155, 3163, 3240, 3491, 3587
Zero-point energy: 4.344 eV
Entropy at 298.15 K (vibrations below 60 cm^-1 counted as 60): 407.1 J/(mol K)
Rotational constants (GHz): 1.899, 1.618, 0.991